## Geometry, calculated (isolated molecules, Å, at the energy minimum)

### OCSSCCl, C2H5ClOS2

11
C2H5ClOS2
H 0.48 0.48 -1.51
C 1.32 -1.04 -0.68
H 2.30 -1.51 -0.74
H -2.41 1.12 1.42
S 1.09 -0.66 1.09
C -1.43 0.98 0.97
O 1.35 0.07 -1.52
H 0.55 -1.76 -0.95
S -0.93 -0.71 1.31
H -0.71 1.67 1.39
Cl -1.60 1.38 -0.77

Rotational constants (GHz): 2.293, 1.493, 0.987

### OCSSCS, C2H6OS3

12
C2H6OS3
H -1.27 1.54 -0.81
O -1.64 -0.45 -1.30
H -2.87 0.87 -0.43
C 1.55 -0.53 0.96
H 2.57 -0.34 1.30
S -1.32 0.39 1.27
H 1.14 -1.36 1.53
H -0.70 -0.66 -1.33
C -1.81 0.65 -0.47
S 0.63 0.98 1.32
H 2.14 0.02 -1.27
S 1.58 -1.09 -0.77

Rotational constants (GHz): 2.240, 1.513, 0.992

### OCSSCc1ccc(Cl)cc1, C8H9ClOS2

21
C8H9ClOS2
H 0.51 2.65 -1.64
H 0.78 -2.19 -0.67
H 0.55 0.33 1.44
C -0.60 0.86 -1.18
H -1.56 1.36 -1.19
C 0.71 -1.13 -0.89
C -1.76 -1.28 -0.56
O -0.65 1.19 2.89
H -2.61 -0.99 -1.19
H 2.85 -0.89 -1.12
S -2.37 -0.93 1.14
C 0.56 1.59 -1.43
H 0.90 -0.06 3.15
C -0.53 -0.51 -0.91
H -1.38 1.31 2.27
S -0.81 -1.46 2.33
C 1.79 0.95 -1.40
H -1.61 -2.35 -0.64
C 0.11 0.12 2.42
C 1.88 -0.41 -1.14
Cl 3.23 1.86 -1.69

Rotational constants (GHz): 1.127, 0.356, 0.322

### [SiH3]CSSCCl, C2H7ClS2Si

13
C2H7ClS2Si
C -0.05 0.65 -0.76
S -0.72 -0.98 -0.36
H -2.37 1.92 0.02
Si -1.47 1.83 -1.14
H 0.53 1.02 0.08
H 0.38 -2.11 2.18
Cl 2.04 -0.45 2.07
H 0.59 0.57 -1.64
H 2.00 -2.79 1.84
S 0.92 -2.16 -0.15
H -2.22 1.34 -2.31
H -0.90 3.16 -1.43
C 1.29 -2.00 1.60

Rotational constants (GHz): 2.362, 0.781, 0.625